# Computed conformers of Cc1ccc([C@@H]2CC[C@@H](O)C2)cc1 (isolated molecules, atoms numbered as in the SMILES, hydrogens last, ±0.4 kJ/mol)

conformer: shape | ΔE (kJ/mol)
1: C4-C5-C6-C7 -123°; C8-C9-O10-H25 -61° | 0.00
2: C4-C5-C6-C7 52°; C8-C9-O10-H25 173° | 0.11
3: C4-C5-C6-C7 131°; C8-C9-O10-H25 176° | 3.10
4: C4-C5-C6-C7 134°; C8-C9-O10-H25 -62° | 3.45
5: C4-C5-C6-C7 66°; C8-C9-O10-H25 -68° | 3.98